Bonds broken and formed, computed (gas phase, 298.15 K, bond dissociation enthalpies in kJ/mol, machine-learned potential, ±2 kJ/mol)

NCC1CN1 + BrBr (bromine) -> BrC1CN1 + NCBr
Broken: C-C in NCC1CN1 376.6, Br-Br in BrBr (bromine) 192.5
Formed: C-Br in BrC1CN1 314.3, C-Br in NCBr 285.1
ΔH = 569.1 - 599.4 = -30.3 kJ/mol

NC(=O)c1ccccc1 (carbamoylbenzene) + ClCl (chlorine) -> Cl (hydrogen chloride) + NC(=O)c1cccc(Cl)c1
Broken: H-C in NC(=O)c1ccccc1 (carbamoylbenzene) 472.2, Cl-Cl in ClCl (chlorine) 242.0
Formed: H-Cl in Cl (hydrogen chloride) 431.1, C-Cl in NC(=O)c1cccc(Cl)c1 404.5
ΔH = 714.2 - 835.6 = -121.4 kJ/mol